Calculated positions (pm), relaxed molecules. Atoms in no particular order

Positions:
H1 16.7 -360.7 34.2
H2 109.3 -87.4 -128.8
C3 -6.6 225.9 -190.6
H4 -113.7 29.4 64.0
C5 115.7 17.6 -98.9
H6 -300.0 152.2 -336.6
H7 40.3 -80.0 306.5
C8 32.3 -270.4 93.2
C9 248.1 70.8 -146.7
H10 -261.4 -133.7 16.8
H11 332.1 138.5 35.4
C12 -135.5 32.0 321.2
H13 -216.0 83.4 270.3
C14 99.4 23.3 53.1
C15 342.8 126.6 -71.4
H16 -211.5 -303.1 11.0
C17 -196.0 -208.1 62.1
N18 -57.8 -167.2 45.0
C19 -39.4 -29.7 252.6
C20 -204.8 154.0 -286.4
H21 105.0 127.2 86.6
H22 -224.7 -220.2 167.4
C23 -126.7 262.3 -257.5
H24 69.9 295.9 -160.4
H25 -136.2 33.4 429.3
C26 -33.3 -34.1 102.3
C27 4.3 91.1 -169.0
H28 -153.5 363.5 -283.2
H29 16.4 -296.2 198.9
H30 264.2 62.6 -253.6
H31 182.9 -29.4 100.1
H32 135.9 -239.6 80.6
H33 434.8 161.9 -116.0
S34 -133.2 8.5 -231.3

SMILES: C=C[C@@H](C[C@H](C=C)N(C)C)c1cccs1

Positions:
C1 50.5 -187.9 231.3
C2 -116.0 -150.5 72.7
H3 -2.4 -274.6 271.8
O4 21.7 -170.5 94.0
H5 155.7 39.3 -34.9
H6 -242.1 -103.2 -95.4
C7 81.3 166.7 108.8
C8 158.1 146.0 -14.1
H9 -153.1 -70.3 137.3
N10 21.4 181.3 206.6
C11 -136.3 -112.9 -71.3
O12 -71.2 13.7 -87.7
H13 -91.0 -185.6 -138.4
C14 8.4 191.2 -215.8
C15 105.2 226.6 -130.6
H16 -172.3 -242.0 94.7
C17 -70.4 66.0 -210.8
O18 -127.3 17.8 -305.5
H19 157.5 -204.5 239.8
H20 261.2 175.0 5.7
H21 22.9 -98.8 288.2
H22 -15.8 255.5 -299.2
H23 153.9 321.7 -147.3

SMILES: COCCOC(=O)/C=C\CC#N

Positions:
H1 -223.0 236.7 -243.3
Br2 256.5 -237.7 155.8
H3 77.9 -25.4 270.3
H4 -129.9 7.7 136.7
H5 174.0 48.5 143.1
H6 52.9 143.3 -66.1
O7 -139.4 195.9 -217.5
C8 -39.5 63.7 111.7
C9 -33.5 81.9 -39.3
H10 -108.7 -113.0 -90.6
H11 112.1 -225.7 -106.2
H12 194.5 -72.0 -83.7
C13 97.0 -143.9 92.1
O14 -259.1 168.2 -30.3
C15 -156.2 152.6 -90.6
H16 -48.2 160.3 161.2
C17 84.1 -10.4 162.6
H18 14.7 -209.7 119.7
H19 -11.6 -39.3 -217.5
C20 -18.9 -53.6 -109.7
C21 104.2 -128.1 -58.6

SMILES: O=C(O)[C@H]1CC[C@H](Br)CC1

Positions:
N1 -1.8 135.3 -6.5
C2 -26.6 7.2 195.6
F3 76.6 -59.5 253.0
C4 -6.8 13.5 46.7
F5 -139.3 -62.9 224.2
H6 20.7 238.6 -183.0
H7 34.6 -168.9 -231.7
N8 29.6 36.7 -221.4
C9 5.6 -102.1 -29.0
H10 -34.0 106.4 239.6
C11 16.3 140.1 -138.7
C12 23.9 -84.3 -165.1
H13 1.2 -200.0 16.2

SMILES: FC(F)c1ccncn1

Positions:
C1 -80.1 -97.7 43.9
H2 273.4 -44.6 -194.3
C3 -274.9 -159.8 176.6
H4 279.9 115.2 16.2
H5 -433.7 -174.1 273.6
C6 264.2 143.1 -88.5
C7 -0.8 -0.3 -34.5
O8 113.4 -54.7 -75.8
O9 -243.9 -274.5 195.9
H10 -41.7 -198.0 55.7
H11 102.3 246.6 -81.9
O12 -35.6 113.4 -57.7
C13 198.5 26.3 -160.4
H14 362.2 159.4 -133.2
O15 194.9 264.9 -100.9
C16 -196.1 -61.5 98.7
H17 -234.6 38.9 87.4
O18 -388.0 -104.7 224.4
H19 140.4 62.3 -245.2

SMILES: O=C(O)/C=C/C(=O)OCCO

Positions:
C1 -60.1 137.9 281.5
H2 -28.9 207.0 -366.3
H3 -143.1 -49.1 -66.7
C4 81.5 -169.0 -29.3
C5 -79.6 117.1 -183.9
S6 92.1 194.1 83.8
C7 -5.5 130.7 -293.5
H8 -190.9 -7.4 176.3
H9 103.8 281.5 310.8
H10 102.0 -144.0 74.4
C11 -55.0 15.6 -76.2
C12 -107.1 60.5 171.8
H13 64.4 -315.6 -180.0
H14 -164.0 182.5 -165.6
O15 119.2 -404.1 -4.5
C16 85.7 -293.4 -76.7
H17 79.2 66.3 -312.0
C18 47.9 214.3 247.9
H19 -103.8 136.4 380.1
H20 140.6 -377.9 85.3
C21 -34.5 80.6 57.6
O22 56.5 -64.2 -114.8

SMILES: C=C[C@@H](O/C=C/O)c1cccs1

Positions:
C1 204.4 96.5 -149.4
O2 -271.2 -197.6 -68.8
C3 -40.2 14.5 124.4
H4 -265.2 -291.7 -89.3
O5 -72.1 -247.5 20.6
H6 -141.2 34.4 -64.2
C7 -152.1 -19.5 30.1
C8 27.2 148.7 114.0
H9 56.3 199.2 204.8
H10 -51.1 -26.2 224.0
H11 144.7 -107.2 -94.3
H12 -5.2 212.8 33.2
H13 177.0 -11.5 143.5
C14 134.3 -2.6 -67.8
O15 63.9 74.3 -166.3
C16 -157.2 -166.0 -3.8
H17 -248.9 9.3 71.3
C18 101.3 24.2 75.0
H19 229.5 191.8 -104.4
H20 265.6 64.6 -232.6

SMILES: O=C(O)C[C@@H]1C[C@@H]1[C@@H]1CO1

Positions:
O1 -259.6 -146.1 -165.4
C2 57.6 9.8 166.7
H3 28.7 -53.3 249.7
H4 -165.6 22.5 -0.4
C5 143.2 179.8 -27.5
H6 94.5 -134.9 13.7
C7 -106.9 -69.4 -2.6
H8 183.0 254.8 -93.8
C9 97.0 61.8 -68.1
C10 40.6 -40.5 26.4
O11 148.4 221.8 102.8
C12 -128.5 -137.1 -135.1
H13 -149.0 -135.0 74.1
H14 117.5 168.5 295.4
H15 -264.5 -192.0 -250.2
O16 -42.3 -180.3 -207.2
C17 105.9 130.5 195.2
H18 100.1 39.4 -173.7

SMILES: O=C(O)CC1C=COC=C1